## Calculated bond strengths (gas phase, 298.15 K, from a machine-learned potential, ±0.5 kcal/mol)

### CSCC=CCOP(=O)(O)O

bond,radicals formed,bond dissociation enthalpy (kcal/mol)
O-P,CSCC=CCO[P](=O)O + [OH] (hydroxyl radical),124.5
O-P,CSCC=CC[O] + O=[P](O)O,116.9
C-H,CSCC=[C]COP(=O)(O)O + [H] (hydrogen atom),110.0
C-H,CSC[C]=CCOP(=O)(O)O + [H] (hydrogen atom),109.3
C-C,[CH]=CCSC + [CH2]OP(=O)(O)O,105.5
O-H,CSCC=CCOP([O])(=O)O + [H] (hydrogen atom),104.8
C-C,[CH2]SC + [CH]=CCOP(=O)(O)O,99.5
C-H,[CH2]SCC=CCOP(=O)(O)O + [H] (hydrogen atom),95.3
C-H,CS[CH]C=CCOP(=O)(O)O + [H] (hydrogen atom),87.2
C-H,CSCC=C[CH]OP(=O)(O)O + [H] (hydrogen atom),84.2
C-O,[CH2]C=CCSC + [O]P(=O)(O)O,81.7
C-S,[CH3] (methyl radical) + O=P(O)(O)OCC=CC[S],76.6
C-S,C[S] + [CH2]C=CCOP(=O)(O)O,63.9

### CC(C)CC(O)O

bond,radicals formed,bond dissociation enthalpy (kcal/mol)
O-H,CC(C)CC([O])O + [H] (hydrogen atom),105.2
C-H,[CH2]C(C)CC(O)O + [H] (hydrogen atom),101.9
C-H,CC(C)[CH]C(O)O + [H] (hydrogen atom),100.7
C-O,CC(C)C[CH]O + [OH] (hydroxyl radical),99.8
C-H,C[C](C)CC(O)O + [H] (hydrogen atom),96.8
C-H,CC(C)C[C](O)O + [H] (hydrogen atom),95.6
C-C,[CH2]C(C)C + O[CH]O,91.0
C-C,C[CH]C (isopropyl radical) + [CH2]C(O)O,88.8
C-C,[CH3] (methyl radical) + C[CH]CC(O)O,88.0

### NCC(CC1CCC1)C(F)(F)F

bond,radicals formed,bond dissociation enthalpy (kcal/mol)
C-F,NCC(CC1CCC1)[C](F)F + [F] (fluorine atom),127.4
C-H,NCC(CC1[CH]CC1)C(F)(F)F + [H] (hydrogen atom),100.8
C-C,NC[CH]CC1CCC1 + F[C](F)F,100.3
C-H,NCC(CC1C[CH]C1)C(F)(F)F + [H] (hydrogen atom),100.2
N-H,[NH]CC(CC1CCC1)C(F)(F)F + [H] (hydrogen atom),100.1
C-H,NC[C](CC1CCC1)C(F)(F)F + [H] (hydrogen atom),99.0
C-H,NCC([CH]C1CCC1)C(F)(F)F + [H] (hydrogen atom),98.7
C-H,NCC(C[C]1CCC1)C(F)(F)F + [H] (hydrogen atom),98.4
C-H,N[CH]C(CC1CCC1)C(F)(F)F + [H] (hydrogen atom),91.4
C-C,[CH2]C(CN)C(F)(F)F + [CH]1CCC1,91.0
C-C,NC[CH]C(F)(F)F + [CH2]C1CCC1,90.0
C-N,[NH2] (amino radical) + [CH2]C(CC1CCC1)C(F)(F)F,85.9
C-C,[CH2]N + FC(F)(F)[CH]CC1CCC1,83.0

### O=Cc1cccc(S)n1

bond,radicals formed,bond dissociation enthalpy (kcal/mol)
C-H,O=Cc1[c]ccc(S)n1 + [H] (hydrogen atom),116.0
C-H,O=Cc1cc[c]c(S)n1 + [H] (hydrogen atom),113.9
C-H,O=Cc1c[c]cc(S)n1 + [H] (hydrogen atom),112.5
C-C,[CH]=O (formyl radical) + Sc1ccc[c]n1,94.2
C-H,O=[C]c1cccc(S)n1 + [H] (hydrogen atom),93.4
S-H,O=Cc1cccc([S])n1 + [H] (hydrogen atom),86.6
C-S,O=Cc1ccc[c]n1 + [SH] (sulfanyl radical),85.4